# Vibrations, computed (isolated molecules, harmonic)

## CCc1cccc(Cc2cccc([C@@H](/C=N\O)CO)c2)c1, C18H21NO2

Harmonic vibrations (cm^-1): 15, 21, 28, 39, 46, 74, 89, 120, 142, 154, 182, 204, 224, 260, 266, 286, 291, 312, 316, 347, 394, 410, 445, 450, 466, 478, 511, 516, 556, 573, 586, 649, 664, 715, 717, 740, 755, 788, 792, 798, 816, 846, 893, 904, 911, 912, 916, 925, 927, 964, 985, 992, 992, 1002, 1017, 1018, 1020, 1073, 1091, 1092, 1106, 1119, 1131, 1172, 1181, 1186, 1191, 1205, 1218, 1240, 1262, 1270, 1279, 1319, 1340, 1342, 1344, 1350, 1358, 1364, 1368, 1388, 1409, 1410, 1421, 1471, 1477, 1487, 1494, 1502, 1510, 1514, 1525, 1527, 1633, 1637, 1654, 1658, 1710, 3032, 3032, 3042, 3047, 3056, 3072, 3083, 3108, 3110, 3118, 3153, 3164, 3165, 3168, 3175, 3175, 3196, 3197, 3201, 3808, 3828
Zero-point energy: 929.6 kJ/mol
Entropy at 298.15 K (vibrations below 60 cm^-1 counted as 60): 607.5 J/(mol K)
Rotational constants (GHz): 0.372, 0.273, 0.199

## O=C(OC#Cn1nnc(F)n1)c1ccc2cncnc2c1, C12H5FN6O2

Harmonic vibrations (cm^-1): 15, 22, 29, 46, 76, 92, 110, 134, 180, 238, 244, 310, 361, 373, 386, 393, 412, 428, 438, 468, 511, 545, 552, 572, 615, 646, 658, 678, 748, 753, 759, 797, 803, 808, 845, 909, 932, 953, 954, 998, 1004, 1010, 1011, 1088, 1094, 1139, 1155, 1198, 1217, 1237, 1260, 1271, 1298, 1348, 1394, 1414, 1439, 1442, 1479, 1492, 1528, 1606, 1612, 1630, 1672, 1845, 2413, 3155, 3188, 3198, 3219, 3229
Zero-point energy: 437.1 kJ/mol
Entropy at 298.15 K (vibrations below 60 cm^-1 counted as 60): 546.9 J/(mol K)
Rotational constants (GHz): 1.313, 0.089, 0.085

## C#CC[C@@H]1CN1, C5H7N

Harmonic vibrations (cm^-1): 110, 149, 331, 348, 357, 611, 642, 663, 763, 855, 890, 918, 984, 992, 1059, 1119, 1155, 1196, 1254, 1280, 1310, 1357, 1425, 1482, 1516, 2176, 3044, 3083, 3134, 3158, 3229, 3463, 3488
Zero-point energy: 284.4 kJ/mol
Entropy at 298.15 K (vibrations below 60 cm^-1 counted as 60): 323.9 J/(mol K)
Rotational constants (GHz): 7.108, 2.739, 2.339